Vibrations, computed (isolated molecules, harmonic):

COP(=O)(OC)O/C=C/CO, C5H11O5P:

Frequencies (harmonic, cm-1): 22, 37, 59, 80, 100, 105, 107, 145, 189, 209, 232, 297, 311, 333, 363, 400, 494, 501, 521, 572, 799, 843, 889, 913, 952, 970, 1054, 1097, 1106, 1135, 1177, 1192, 1193, 1215, 1221, 1222, 1287, 1311, 1347, 1378, 1428, 1484, 1487, 1510, 1510, 1517, 1517, 1518, 1726, 3024, 3059, 3060, 3103, 3145, 3145, 3176, 3177, 3192, 3193, 3837
Zero-point energy: 456 kJ/mol
Entropy at 298.15 K (vibrations below 60 cm^-1 counted as 60): 498.9 J/(mol K)
Rotational constants (GHz): 1.729, 0.456, 0.400

COP(=O)(OC)O/C=C\CO, C5H11O5P:

Frequencies (harmonic, cm-1): 27, 55, 73, 93, 106, 111, 151, 166, 197, 225, 251, 292, 359, 378, 441, 493, 519, 581, 640, 675, 759, 808, 884, 892, 942, 954, 1042, 1078, 1098, 1113, 1135, 1192, 1192, 1219, 1220, 1236, 1281, 1295, 1375, 1420, 1472, 1484, 1487, 1510, 1511, 1515, 1518, 1519, 1705, 3032, 3058, 3061, 3103, 3144, 3148, 3175, 3177, 3187, 3219, 3698
Zero-point energy: 459 kJ/mol
Entropy at 298.15 K (vibrations below 60 cm^-1 counted as 60): 480.6 J/(mol K)
Rotational constants (GHz): 1.404, 0.718, 0.638

COP(=O)(OC)O/C=C\F, C4H8FO4P:

Frequencies (harmonic, cm-1): 24, 55, 74, 84, 106, 131, 150, 185, 218, 237, 354, 370, 458, 490, 515, 538, 680, 769, 814, 883, 888, 911, 1071, 1104, 1114, 1154, 1193, 1193, 1220, 1221, 1284, 1345, 1400, 1487, 1487, 1510, 1511, 1517, 1518, 1755, 3060, 3062, 3145, 3148, 3177, 3177, 3226, 3257
Zero-point energy: 349 kJ/mol
Entropy at 298.15 K (vibrations below 60 cm^-1 counted as 60): 460.2 J/(mol K)
Rotational constants (GHz): 1.594, 0.781, 0.703

COc1ccc(/C=C\CC#N)cc1, C11H11NO:

Frequencies (harmonic, cm-1): 43, 44, 71, 117, 130, 185, 234, 261, 289, 331, 372, 390, 426, 444, 513, 519, 582, 619, 644, 722, 750, 781, 832, 838, 859, 919, 954, 972, 983, 992, 1029, 1044, 1080, 1131, 1183, 1199, 1210, 1214, 1229, 1274, 1293, 1329, 1340, 1347, 1430, 1451, 1474, 1480, 1507, 1517, 1554, 1620, 1662, 1696, 2293, 3025, 3061, 3094, 3111, 3152, 3161, 3178, 3185, 3186, 3208, 3222
Zero-point energy: 508 kJ/mol
Entropy at 298.15 K (vibrations below 60 cm^-1 counted as 60): 458.2 J/(mol K)
Rotational constants (GHz): 1.526, 0.420, 0.342